**Tautomeric equilibria (computed, gas phase, 298.15 K, ±0.3 kcal/mol)**

tautomer A: tautomer B | ΔH (A to B) (kcal/mol) | ΔG (A to B) (kcal/mol)
NCc1cnc(O)nc1: NCc1cnc(=O)[nH]c1 | 2.9 | 2.7
SC=CBr: S=CCBr | 2.1 | 1.8